Calculated reaction enthalpies from bond strengths (isolated molecules, 298.15 K, bond dissociation enthalpies in kJ/mol, from a machine-learned potential, ±2 kJ/mol):

O=Cc1nnc(O)s1 + Cl -> Oc1nnc(Cl)s1 + C=O: ΔH 84.0 kJ/mol
  broken: C-C in O=Cc1nnc(O)s1 413.1, Cl-H in Cl 431.1
  formed: C-Cl in Oc1nnc(Cl)s1 391.7, C-H in C=O 368.5

O=C1CCC(O)CC1S + N -> NC1CC(O)CCC1=O + S: ΔH 11.8 kJ/mol
  broken: C-S in O=C1CCC(O)CC1S 277.9, N-H in N 448.6
  formed: C-N in NC1CC(O)CCC1=O 334.2, S-H in S 380.5